## Bond strengths (calculated, isolated molecules, 298.15 K, machine-learned potential, ±0.5 kcal/mol)

### C=CC=NC1CO1

bond  radicals formed       bond dissociation enthalpy (kcal/mol)
C-N   C=CC=[N] + [CH]1CO1   86.5
C-H   C=CC=N[C]1CO1 + [H]   87.7
C-H   C=C[C]=NC1CO1 + [H]   100.4
C-H   C=CC=NC1[CH]O1 + [H]  103.9
C-C   [CH]=C + [CH]=NC1CO1  106.9
C-H   C=[C]C=NC1CO1 + [H]   108.2
C-H   [CH]=CC=NC1CO1 + [H]  112.5

### C=CC(CC(C=C)c1ccncc1)C(=C)C

bond  radicals formed                        bond dissociation enthalpy (kcal/mol)
C-C   C=C[CH]C(=C)C + [CH2]C(C=C)c1ccncc1    67.0
C-C   [CH2]C(C=C)C(=C)C + C=C[CH]c1ccncc1    68.8
C-H   C=C[C](CC(C=C)C(=C)C)c1ccncc1 + [H]    81.7
C-H   C=C[C](CC(C=C)c1ccncc1)C(=C)C + [H]    82.1
C-C   C=C[CH]CC(C=C)c1ccncc1 + C=[C]C        84.1
C-C   [CH]=C + C=CC(C[CH]C(=C)C)c1ccncc1     86.9
C-C   C=C[CH]CC(C=C)C(=C)C + [c]1ccncc1      88.3
C-C   C=CC(C[CH]c1ccncc1)C(=C)C + [CH]=C     88.8
C-H   [CH2]C(=C)C(C=C)CC(C=C)c1ccncc1 + [H]  88.9
C-C   C=[C]C(C=C)CC(C=C)c1ccncc1 + [CH3]     99.3
C-H   C=CC([CH]C(C=C)c1ccncc1)C(=C)C + [H]   100.0
C-H   C=CC(CC(C=C)c1c[c]ncc1)C(=C)C + [H]    107.3
C-H   C=[C]C(CC(C=C)c1ccncc1)C(=C)C + [H]    108.1
C-H   C=[C]C(CC(C=C)C(=C)C)c1ccncc1 + [H]    108.2
C-H   [CH]=CC(CC(C=C)c1ccncc1)C(=C)C + [H]   110.5
C-H   [CH]=CC(CC(C=C)C(=C)C)c1ccncc1 + [H]   110.6
C-H   [CH]=C(C)C(C=C)CC(C=C)c1ccncc1 + [H]   111.7
C-H   C=CC(CC(C=C)c1[c]cncc1)C(=C)C + [H]    112.6

### CN(C[N+](=O)[O-])C(=O)CO

bond  radicals formed                     bond dissociation enthalpy (kcal/mol)
C-N   [CH2]N(C)C(=O)CO + O=[N+][O-]       54.0
C-H   CN(C[N+](=O)[O-])C(=O)[CH]O + [H]   84.3
C-C   CN([C]=O)C[N+](=O)[O-] + [CH2]O     86.0
C-N   C[N]C(=O)CO + [CH2][N+](=O)[O-]     92.0
C-O   [CH2]C(=O)N(C)C[N+](=O)[O-] + [OH]  92.2
C-N   [CH3] + O=C(CO)[N]C[N+](=O)[O-]     94.4
C-H   CN([CH][N+](=O)[O-])C(=O)CO + [H]   94.9
C-H   [CH2]N(C[N+](=O)[O-])C(=O)CO + [H]  95.8
C-N   C[N]C[N+](=O)[O-] + O=[C]CO         96.8
O-H   CN(C[N+](=O)[O-])C(=O)C[O] + [H]    108.8